Bond dissociation enthalpies (calculated, isolated molecules, 298.15 K, machine-learned potential, ±0.4 kcal/mol)

C1CC1C1CN1:

bond: radicals formed | bond dissociation enthalpy (kcal/mol)
- C-H: [CH]1CC1C1CN1 + [H] (hydrogen atom) | 109.1
- C-C: [CH]1CC1 + [CH]1CN1 | 106.1
- C-H: C1C[C]1C1CN1 + [H] (hydrogen atom) | 105.8
- C-H: [CH]1NC1C1CC1 + [H] (hydrogen atom) | 105.4
- C-H: C1N[C]1C1CC1 + [H] (hydrogen atom) | 103.1
- N-H: C1CC1C1C[N]1 + [H] (hydrogen atom) | 94.9

C1NC1C1CO1:

- C-H: [CH]1NC1C1CO1 + [H] (hydrogen atom) | 105.4
- C-H: [CH]1OC1C1CN1 + [H] (hydrogen atom) | 104.7
- C-C: [CH]1CN1 + [CH]1CO1 | 103.3
- C-H: C1N[C]1C1CO1 + [H] (hydrogen atom) | 102.6
- C-H: C1O[C]1C1CN1 + [H] (hydrogen atom) | 102.1
- N-H: C1[N]C1C1CO1 + [H] (hydrogen atom) | 95.7

C=C(C)C1CN1:

- C-H: [CH]=C(C)C1CN1 + [H] (hydrogen atom) | 112.6
- C-C: C=[C]C + [CH]1CN1 | 105.4
- C-H: C=C(C)C1[CH]N1 + [H] (hydrogen atom) | 105.0
- C-C: C=[C]C1CN1 + [CH3] (methyl radical) | 99.0
- C-H: C=C(C)[C]1CN1 + [H] (hydrogen atom) | 95.0
- N-H: C=C(C)C1C[N]1 + [H] (hydrogen atom) | 94.7
- C-H: [CH2]C(=C)C1CN1 + [H] (hydrogen atom) | 88.2

CC#CC1CN1:

- C-C: [C]#CC + [CH]1CN1 | 130.1
- C-C: [CH3] (methyl radical) + [C]#CC1CN1 | 123.9
- C-H: CC#CC1[CH]N1 + [H] (hydrogen atom) | 104.6
- C-H: CC#C[C]1CN1 + [H] (hydrogen atom) | 97.7
- N-H: CC#CC1C[N]1 + [H] (hydrogen atom) | 95.5
- C-H: [CH2]C#CC1CN1 + [H] (hydrogen atom) | 90.2